**Electron affinities of radicals (calculated, gas phase, 298.15 K, machine-learned potential, ±0.02 eV)**

radical: anion, electron affinity (eV)
- [C]#Cc1cc(C2CC2)ccn1: [C-]#Cc1cc(C2CC2)ccn1, 3.307
- [C]#CC(Br)NC(=O)c1ccccc1: [C-]#CC(Br)NC(=O)c1ccccc1, 3.833